Conformers (computed, isolated molecules, atoms numbered as in the SMILES, hydrogens last, from a machine-learned potential, ±0.1 kcal/mol)

COc1ccc(/C=C\OCCO)cc1

| conformer | shape | relative energy (kcal/mol) |
| --- | --- | --- |
| 1 | C1-O2-C3-C4 -179°; C5-C6-C7-C8 165°; C7-C8-O9-C10 -145°; C8-O9-C10-C11 75°; O9-C10-C11-O12 57° | 0.00 |
| 2 | C1-O2-C3-C4 179°; C5-C6-C7-C8 174°; C7-C8-O9-C10 177°; C8-O9-C10-C11 169°; O9-C10-C11-O12 -63° | 0.10 |
| 3 | C1-O2-C3-C4 -179°; C5-C6-C7-C8 -14°; C7-C8-O9-C10 -147°; C8-O9-C10-C11 77°; O9-C10-C11-O12 58° | 0.12 |
| 4 | C1-O2-C3-C4 -180°; C5-C6-C7-C8 -172°; C7-C8-O9-C10 174°; C8-O9-C10-C11 -175°; O9-C10-C11-O12 62° | 0.15 |

COc1ccc(/C=C\OCCl)cc1

| conformer | shape | relative energy (kcal/mol) |
| --- | --- | --- |
| 1 | C1-O2-C3-C4 0°; C5-C6-C7-C8 2°; C7-C8-O9-C10 175°; C8-O9-C10-Cl11 -73° | 0.00 |
| 2 | C1-O2-C3-C4 180°; C5-C6-C7-C8 -1°; C7-C8-O9-C10 177°; C8-O9-C10-Cl11 -73° | 0.00 |